Proton affinities of COP(=O)(C[SiH3])OC, calculated (isolated molecules, 298.15 K, from a machine-learned potential, ±0.5 kcal/mol):

ion formed	atom	proton affinity (kcal/mol)
COP(=[OH+])(C[SiH3])OC	O	214.6
COP(=O)(C[SiH3])[OH+]C	O	186.7